Relaxed molecules, calculated positions (Å). Atoms in no particular order

24
C10H10FNO2
C -3.022 -1.863 2.107
C -1.012 -0.333 0.993
C 0.053 0.504 0.415
C 0.714 0.221 -0.746
N 3.512 1.580 -2.960
H 4.264 1.527 -2.285
O 2.079 2.134 -0.643
H 2.783 -0.305 -2.458
H -1.710 1.230 2.279
H 1.653 0.709 -3.313
C -1.855 0.208 1.966
C -2.199 -2.436 1.152
C -1.191 -1.661 0.598
H -0.528 -2.105 -0.129
O 0.324 1.595 1.118
H 0.451 -0.651 -1.323
F -3.994 -2.609 2.647
H 1.044 2.068 0.622
H -2.344 -3.467 0.867
H -3.534 -0.152 3.277
H 3.205 2.544 -2.937
C 2.427 0.723 -2.542
C 1.748 1.097 -1.235
C -2.870 -0.555 2.527

SMILES: NCC(=O)/C=C(\O)c1ccc(F)cc1

---

28
C9H15F3O
H -1.130 -2.094 -0.311
H -2.798 -0.083 0.794
H 1.066 1.061 -1.217
C 0.578 0.729 0.882
H -0.631 2.201 1.949
F 1.602 -2.315 -2.874
C -0.705 -1.122 -0.558
H -1.280 0.564 -1.793
H 2.138 -0.687 0.329
C -1.955 0.380 0.286
H 1.725 -0.694 2.049
H 0.133 0.998 2.993
H -0.646 -0.842 1.629
H -2.039 1.459 0.379
C 0.446 -2.282 -2.232
H 1.098 2.292 2.280
F 0.219 -3.499 -1.720
H -2.598 -0.619 -1.653
C -1.749 -0.171 -1.143
C 1.857 -0.059 1.171
H -0.084 2.233 -0.553
C -0.596 -0.248 0.715
F -0.526 -2.064 -3.128
C 0.271 1.606 2.097
H 1.616 2.326 -0.119
H 2.680 0.628 1.376
O 0.508 -1.332 -1.297
C 0.800 1.634 -0.331

SMILES: CC(C)(C)[C@H]1CC[C@H]1OC(F)(F)F